# Conformers of C=CO[C@@H](/C=C\CC)c1ccc(C)cc1 (calculated, gas phase, atoms numbered as in the SMILES, hydrogens last, machine-learned potential, ±0.4 kJ/mol)

| conformer | shape | relative energy (kJ/mol) |
| --- | --- | --- |
| 1 | C1-C2-O3-C4 4°; C2-O3-C4-C5 166°; O3-C4-C5-C6 -138°; C5-C6-C7-C8 -110°; O3-C4-C9-C10 146° | 0.00 |
| 2 | C1-C2-O3-C4 4°; C2-O3-C4-C5 165°; O3-C4-C5-C6 -128°; C5-C6-C7-C8 122°; O3-C4-C9-C10 152° | 0.85 |
| 3 | C1-C2-O3-C4 177°; C2-O3-C4-C5 172°; O3-C4-C5-C6 -134°; C5-C6-C7-C8 -109°; O3-C4-C9-C10 148° | 5.73 |
| 4 | C1-C2-O3-C4 173°; C2-O3-C4-C5 173°; O3-C4-C5-C6 -142°; C5-C6-C7-C8 -108°; O3-C4-C9-C10 142° | 5.77 |
| 5 | C1-C2-O3-C4 179°; C2-O3-C4-C5 172°; O3-C4-C5-C6 -130°; C5-C6-C7-C8 121°; O3-C4-C9-C10 149° | 6.61 |